Calculated bond dissociation enthalpies (isolated molecules, 298.15 K, from a machine-learned potential, ±0.02 eV)

**O=P(O)(O)OC(O)CO**

bond,radicals formed,bond dissociation enthalpy (eV)
O-P,O=[P](O)OC(O)CO + [OH] (hydroxyl radical),5.433
O-P,O=[P](O)O + [O]C(O)CO,5.005
C-O,[O]P(=O)(O)O + O[CH]CO,4.339
C-O,O=P(O)(O)O[CH]CO + [OH] (hydroxyl radical),4.473
C-C,O=P(O)(O)O[CH]O + [CH2]O,3.901
C-O,[CH2]C(O)OP(=O)(O)O + [OH] (hydroxyl radical),4.340
O-H,[O]P(=O)(O)OC(O)CO + [H] (hydrogen atom),5.080
C-H,O=P(O)(O)O[C](O)CO + [H] (hydrogen atom),4.189
O-H,[O]C(CO)OP(=O)(O)O + [H] (hydrogen atom),4.670
C-H,O=P(O)(O)OC(O)[CH]O + [H] (hydrogen atom),4.256
O-H,[O]CC(O)OP(=O)(O)O + [H] (hydrogen atom),4.751

**O=P(O)(O)OC(S)CO**

bond,radicals formed,bond dissociation enthalpy (eV)
O-P,O=[P](O)OC(S)CO + [OH] (hydroxyl radical),5.460
O-P,O=[P](O)O + [O]C(S)CO,4.833
C-O,[O]P(=O)(O)O + OC[CH]S,3.929
C-S,O=P(O)(O)O[CH]CO + [SH] (sulfanyl radical),3.227
C-C,O=P(O)(O)O[CH]S + [CH2]O,3.831
C-O,[CH2]C(S)OP(=O)(O)O + [OH] (hydroxyl radical),4.196
O-H,[O]P(=O)(O)OC(S)CO + [H] (hydrogen atom),5.146
C-H,O=P(O)(O)O[C](S)CO + [H] (hydrogen atom),4.180
S-H,O=P(O)(O)OC([S])CO + [H] (hydrogen atom),3.826
C-H,O=P(O)(O)OC(S)[CH]O + [H] (hydrogen atom),4.016
O-H,[O]CC(S)OP(=O)(O)O + [H] (hydrogen atom),4.711